A distorted molecule: calculated positions (Å), relaxed positions (Å), forces (eV/Å, ±0.009) and work on the way back, half of force times distance (eV); atoms in the order of the SMILES, hydrogens last

C=CC[C@@H](/C=C/c1ccco1)OC=C

atom  x (Å)   y (Å)   z (Å)   x0 (Å)  y0 (Å)  z0 (Å)  Fx (eV/Å)  Fy (eV/Å)  Fz (eV/Å)  work (eV)
C1    -1.725  0.945   3.215   -1.725  0.945   3.215   -0.018     -0.016     0.006      0.000
C2    -1.220  -0.264  2.976   -1.220  -0.264  2.976   0.026      0.074      0.117      0.000
C3    0.190   -0.522  2.549   0.190   -0.522  2.549   -0.461     -0.686     -0.298     0.000
C4    0.222   -1.225  1.156   0.271   -1.151  1.157   3.236      4.969      0.007      0.263
C5    -0.220  -0.210  0.099   -0.220  -0.210  0.099   -0.380     -0.822     0.377      0.000
C6    0.562   0.351   -0.827  0.562   0.351   -0.827  0.126      -0.089     0.107      0.000
C7    0.104   1.290   -1.823  0.104   1.290   -1.823  -0.019     0.053      0.074      0.000
C8    0.760   1.946   -2.821  0.760   1.946   -2.821  0.000      0.012      -0.018     0.000
C9    -0.215  2.752   -3.488  -0.215  2.752   -3.488  -0.023     -0.026     0.028      0.000
C10   -1.387  2.524   -2.845  -1.387  2.524   -2.845  0.034      -0.003     -0.007     0.000
O11   -1.215  1.638   -1.829  -1.215  1.638   -1.829  0.000      0.001      -0.005     0.000
O12   1.633   -1.522  0.976   1.633   -1.522  0.976   -0.890     -0.465     -0.027     0.000
C13   1.903   -2.493  0.068   1.903   -2.493  0.068   0.107      -0.007     0.023      0.000
C14   1.066   -3.078  -0.789  1.066   -3.078  -0.789  0.038      -0.057     -0.018     0.000
H15   -2.751  1.075   3.528   -2.751  1.075   3.528   0.002      0.004      -0.013     0.000
H16   -1.119  1.835   3.108   -1.119  1.835   3.108   0.002      0.001      -0.001     0.000
H17   -1.858  -1.134  3.091   -1.858  -1.134  3.091   -0.015     -0.009     0.006      0.000
H18   0.764   0.405   2.545   0.764   0.405   2.545   0.006      -0.122     -0.268     0.000
H19   0.670   -1.214  3.243   0.670   -1.214  3.243   0.010      0.014      0.079      0.000
H20   -0.339  -2.062  1.147   -0.339  -2.062  1.147   -1.782     -2.876     -0.025     0.000
H21   -1.273  0.041   0.142   -1.273  0.041   0.142   -0.022     0.080      -0.067     0.000
H22   1.615   0.102   -0.870  1.615   0.102   -0.870  -0.022     -0.024     -0.030     0.000
H23   1.808   1.860   -3.047  1.808   1.860   -3.047  -0.001     -0.001     0.004      0.000
H24   -0.067  3.408   -4.327  -0.067  3.408   -4.327  0.005      0.005      -0.011     0.000
H25   -2.386  2.893   -2.980  -2.386  2.893   -2.980  -0.004     0.006      -0.002     0.000
H26   2.948   -2.763  0.118   2.948   -2.763  0.118   0.061      -0.026     -0.037     0.000
H27   1.453   -3.853  -1.431  1.453   -3.853  -1.431  -0.005     0.015      0.003      0.000
H28   0.028   -2.804  -0.887  0.028   -2.804  -0.887  -0.011     -0.004     -0.003     0.000

Sum of the work: 0.263 eV. Energy above the relaxed shape: 0.247 eV